# Computed bond lengths and angles (isolated molecules, atoms numbered as in the SMILES, hydrogens last)

## CCOCN(CC(C)C)c1ncc(O)[nH]1

| bond | length (Å) |
| --- | --- |
| C1-C2 | 1.508 |
| C2-O3 | 1.422 |
| O3-C4 | 1.415 |
| C4-N5 | 1.432 |
| N5-C6 | 1.452 |
| C6-C7 | 1.528 |
| C7-C8 | 1.523 |
| C7-C9 | 1.522 |
| N5-C10 | 1.377 |
| C10:N11 | 1.305 |
| N11:C12 | 1.399 |
| C12:C13 | 1.356 |
| C13-O14 | 1.357 |
| C13:N15 | 1.376 |
| N15:C10 | 1.371 |
| C1-H16 | 1.089 |
| C1-H17 | 1.088 |
| C1-H18 | 1.089 |
| C2-H19 | 1.093 |
| C2-H20 | 1.096 |
| C4-H21 | 1.092 |
| C4-H22 | 1.092 |
| C6-H23 | 1.091 |
| C6-H24 | 1.094 |
| C7-H25 | 1.091 |
| C8-H26 | 1.093 |
| C8-H27 | 1.090 |
| C8-H28 | 1.090 |
| C9-H29 | 1.093 |
| C9-H30 | 1.090 |
| C9-H31 | 1.090 |
| C12-H32 | 1.075 |
| O14-H33 | 0.959 |
| N15-H34 | 1.007 |

| angle | value (degrees) |
| --- | --- |
| C1-C2-O3 | 108.1 |
| C2-O3-C4 | 112.8 |
| O3-C4-N5 | 112.9 |
| C4-N5-C6 | 121.7 |
| C4-N5-C10 | 118.1 |
| C6-N5-C10 | 117.7 |
| N5-C6-C7 | 115.6 |
| C6-C7-C8 | 108.9 |
| C6-C7-C9 | 112.0 |
| C8-C7-C9 | 110.9 |
| N5-C10-N11 | 126.5 |
| N5-C10-N15 | 120.8 |
| N11-C10-N15 | 112.6 |
| C10-N11-C12 | 105.0 |

## CCOCN(CC(F)(F)F)[C@@H]1CC[C@@H](C)[C@@H]1CN

| bond | length (Å) |
| --- | --- |
| C1-C2 | 1.509 |
| C2-O3 | 1.414 |
| O3-C4 | 1.421 |
| C4-N5 | 1.428 |
| N5-C6 | 1.453 |
| C6-C7 | 1.510 |
| C7-F8 | 1.335 |
| C7-F9 | 1.341 |
| C7-F10 | 1.339 |
| N5-C11 | 1.466 |
| C11-C12 | 1.528 |
| C12-C13 | 1.537 |
| C13-C14 | 1.552 |
| C14-C15 | 1.523 |
| C14-C16 | 1.540 |
| C16-C17 | 1.527 |
| C17-N18 | 1.464 |
| C16-C11 | 1.535 |
| C1-H19 | 1.088 |
| C1-H20 | 1.089 |
| C1-H21 | 1.088 |
| C2-H22 | 1.097 |
| C2-H23 | 1.097 |
| C4-H24 | 1.093 |
| C4-H25 | 1.094 |
| C6-H26 | 1.091 |
| C6-H27 | 1.087 |
| C11-H28 | 1.099 |
| C12-H29 | 1.089 |
| C12-H30 | 1.090 |
| C13-H31 | 1.091 |
| C13-H32 | 1.089 |
| C14-H33 | 1.089 |
| C15-H34 | 1.090 |
| C15-H35 | 1.092 |
| C15-H36 | 1.090 |
| C16-H37 | 1.095 |
| C17-H38 | 1.093 |
| C17-H39 | 1.091 |
| N18-H40 | 1.012 |
| N18-H41 | 1.011 |

| angle | value (degrees) |
| --- | --- |
| C1-C2-O3 | 108.4 |
| C2-O3-C4 | 111.7 |
| O3-C4-N5 | 110.8 |
| C4-N5-C6 | 111.6 |
| C4-N5-C11 | 113.8 |
| C6-N5-C11 | 113.8 |
| N5-C6-C7 | 111.2 |
| C6-C7-F8 | 112.5 |
| C6-C7-F9 | 110.3 |
| C6-C7-F10 | 112.0 |
| F8-C7-F9 | 107.3 |
| F8-C7-F10 | 107.2 |
| F9-C7-F10 | 107.2 |
| N5-C11-C12 | 114.1 |

## CCOCN(CC(F)(F)F)[C@@H]1CC[C@H](C)[C@H]1CN

| bond | length (Å) |
| --- | --- |
| C1-C2 | 1.509 |
| C2-O3 | 1.415 |
| O3-C4 | 1.428 |
| C4-N5 | 1.418 |
| N5-C6 | 1.445 |
| C6-C7 | 1.512 |
| C7-F8 | 1.341 |
| C7-F9 | 1.339 |
| C7-F10 | 1.335 |
| N5-C11 | 1.472 |
| C11-C12 | 1.534 |
| C12-C13 | 1.527 |
| C13-C14 | 1.528 |
| C14-C15 | 1.519 |
| C14-C16 | 1.542 |
| C16-C17 | 1.534 |
| C17-N18 | 1.458 |
| C16-C11 | 1.558 |
| C1-H19 | 1.088 |
| C1-H20 | 1.089 |
| C1-H21 | 1.088 |
| C2-H22 | 1.097 |
| C2-H23 | 1.097 |
| C4-H24 | 1.092 |
| C4-H25 | 1.095 |
| C6-H26 | 1.089 |
| C6-H27 | 1.091 |
| C11-H28 | 1.090 |
| C12-H29 | 1.089 |
| C12-H30 | 1.092 |
| C13-H31 | 1.093 |
| C13-H32 | 1.090 |
| C14-H33 | 1.096 |
| C15-H34 | 1.090 |
| C15-H35 | 1.091 |
| C15-H36 | 1.091 |
| C16-H37 | 1.093 |
| C17-H38 | 1.092 |
| C17-H39 | 1.092 |
| N18-H40 | 1.011 |
| N18-H41 | 1.011 |

| angle | value (degrees) |
| --- | --- |
| C1-C2-O3 | 108.5 |
| C2-O3-C4 | 111.3 |
| O3-C4-N5 | 112.3 |
| C4-N5-C6 | 113.8 |
| C4-N5-C11 | 119.2 |
| C6-N5-C11 | 113.9 |
| N5-C6-C7 | 111.4 |
| C6-C7-F8 | 110.4 |
| C6-C7-F9 | 112.3 |
| C6-C7-F10 | 112.0 |
| F8-C7-F9 | 107.2 |
| F8-C7-F10 | 107.4 |
| F9-C7-F10 | 107.3 |
| N5-C11-C12 | 112.4 |

## CCOCN(C[C@@H](c1nnc[nH]1)[C@@H](OC)SC)c1cscn1

| bond | length (Å) |
| --- | --- |
| C1-C2 | 1.507 |
| C2-O3 | 1.427 |
| O3-C4 | 1.395 |
| C4-N5 | 1.446 |
| N5-C6 | 1.455 |
| C6-C7 | 1.537 |
| C7-C8 | 1.489 |
| C8:N9 | 1.309 |
| N9:N10 | 1.382 |
| N10:C11 | 1.306 |
| C11:N12 | 1.361 |
| C7-C13 | 1.535 |
| C13-O14 | 1.408 |
| O14-C15 | 1.416 |
| C13-S16 | 1.811 |
| S16-C17 | 1.803 |
| N5-C18 | 1.381 |
| C18:C19 | 1.375 |
| C19:S20 | 1.710 |
| S20:C21 | 1.701 |
| C21:N22 | 1.307 |
| N12:C8 | 1.361 |
| N22:C18 | 1.379 |
| C1-H23 | 1.088 |
| C1-H24 | 1.089 |
| C1-H25 | 1.089 |
| C2-H26 | 1.095 |
| C2-H27 | 1.092 |
| C4-H28 | 1.095 |
| C4-H29 | 1.095 |
| C6-H30 | 1.088 |
| C6-H31 | 1.091 |
| C7-H32 | 1.091 |
| C11-H33 | 1.075 |
| N12-H34 | 1.014 |
| C13-H35 | 1.099 |
| C15-H36 | 1.086 |
| C15-H37 | 1.094 |
| C15-H38 | 1.090 |
| C17-H39 | 1.087 |
| C17-H40 | 1.087 |
| C17-H41 | 1.088 |
| C19-H42 | 1.074 |
| C21-H43 | 1.078 |

| angle | value (degrees) |
| --- | --- |
| C1-C2-O3 | 107.9 |
| C2-O3-C4 | 113.3 |
| O3-C4-N5 | 113.4 |
| C4-N5-C6 | 116.5 |
| C4-N5-C18 | 117.1 |
| C6-N5-C18 | 119.3 |
| N5-C6-C7 | 113.1 |
| C6-C7-C8 | 111.5 |
| C6-C7-C13 | 108.4 |
| C8-C7-C13 | 113.4 |
| C7-C8-N9 | 125.1 |
| C7-C8-N12 | 124.6 |
| N9-C8-N12 | 110.2 |
| C8-N9-N10 | 107.5 |